Proton affinities, calculated (gas phase, 298.15 K, ±0.03 eV)

**COC(=O)Cc1cccc(-c2ccco2)c1**

ion formed	atom	proton affinity (eV)
COC(=[OH+])Cc1cccc(-c2ccco2)c1	O	8.979
C[OH+]C(=O)Cc1cccc(-c2ccco2)c1	O	8.143

**COC(=O)Cc1cccc(OO)c1**

ion formed	atom	proton affinity (eV)
COC(=[OH+])Cc1cccc(OO)c1	O	8.935
C[OH+]C(=O)Cc1cccc(OO)c1	O	8.112
COC(=O)Cc1cccc([OH+]O)c1	O	7.797

**COC(=O)Cc1cccc(OS(C)(=O)=O)c1**

ion formed	atom	proton affinity (eV)
COC(=[OH+])Cc1cccc(OS(C)(=O)=O)c1	O	9.024
COC(=O)Cc1cccc(OS(C)(=O)=[OH+])c1	O	8.861
C[OH+]C(=O)Cc1cccc(OS(C)(=O)=O)c1	O	8.361
COC(=O)Cc1cccc([OH+]S(C)(=O)=O)c1	O	7.894